Calculated bond strengths (gas phase, 298.15 K, some bonds left out, machine-learned potential, ±2 kJ/mol)

**COP(=O)(Cc1ccc(F)cc1)OC**

bond: radicals formed | bond dissociation enthalpy (kJ/mol)
- C-F: COP(=O)(Cc1cc[c]cc1)OC + [F] | 529
- C-H: COP(=O)(Cc1c[c]c(F)cc1)OC + [H] | 482
- C-H: COP(=O)(Cc1[c]cc(F)cc1)OC + [H] | 473
- O-P: C[O] + CO[P](=O)Cc1ccc(F)cc1 | 462
- C-C: [CH2]P(=O)(OC)OC + Fc1cc[c]cc1 | 441
- C-H: [CH2]OP(=O)(Cc1ccc(F)cc1)OC + [H] | 418
- C-O: [CH3] + COP([O])(=O)Cc1ccc(F)cc1 | 381
- C-H: COP(=O)([CH]c1ccc(F)cc1)OC + [H] | 375
- C-P: CO[P](=O)OC + [CH2]c1ccc(F)cc1 | 340

**C#Cc1ccc(C(C)=O)[nH]1**

- C-C: [C]#C + CC(=O)c1cc[c][nH]1 | 615
- C-H: [C]#Cc1ccc(C(C)=O)[nH]1 + [H] | 522
- C-H: C#Cc1[c]cc(C(C)=O)[nH]1 + [H] | 503
- C-H: C#Cc1c[c]c(C(C)=O)[nH]1 + [H] | 500
- C-C: C#Cc1cc[c][nH]1 + C[C]=O | 460
- C-H: C#Cc1ccc(C([CH2])=O)[nH]1 + [H] | 403
- N-H: C#CC1=CC=C(C(C)=O)[N]1 + [H] | 400
- C-C: C#Cc1ccc([C]=O)[nH]1 + [CH3] | 366

**CC(=O)OCOC(=O)C(O)C(N)=O**

- N-H: CC(=O)OCOC(=O)C(O)C([NH])=O + [H] | 488
- O-H: CC(=O)OCOC(=O)C([O])C(N)=O + [H] | 459
- C-N: CC(=O)OCOC(=O)C(O)[C]=O + [NH2] | 431
- C-H: CC(=O)O[CH]OC(=O)C(O)C(N)=O + [H] | 426
- C-H: [CH2]C(=O)OCOC(=O)C(O)C(N)=O + [H] | 412
- C-O: CC(=O)OC[O] + NC(=O)C(O)[C]=O | 407
- C-O: C[C]=O + NC(=O)C(O)C(=O)OC[O] | 406
- C-C: [CH3] + NC(=O)C(O)C(=O)OCO[C]=O | 405
- C-O: [CH2]OC(C)=O + NC(=O)C(O)C([O])=O | 386
- C-O: CC([O])=O + [CH2]OC(=O)C(O)C(N)=O | 382
- C-O: CC(=O)OCOC(=O)[CH]C(N)=O + [OH] | 369
- C-C: CC(=O)OCO[C]=O + NC(=O)[CH]O | 329
- C-H: CC(=O)OCOC(=O)[C](O)C(N)=O + [H] | 328
- C-C: CC(=O)OCOC(=O)[CH]O + N[C]=O | 308

**COC(=O)c1cccc(C(=O)NCC(C)(C)C)c1**

- C-H: COC(=O)c1[c]ccc(C(=O)NCC(C)(C)C)c1 + [H] | 477
- C-H: COC(=O)c1c[c]cc(C(=O)NCC(C)(C)C)c1 + [H] | 473
- C-H: COC(=O)c1[c]c(C(=O)NCC(C)(C)C)ccc1 + [H] | 467
- C-H: COC(=O)c1cc[c]c(C(=O)NCC(C)(C)C)c1 + [H] | 466
- C-C: CO[C]=O + CC(C)(C)CNC(=O)c1c[c]ccc1 | 453
- N-H: COC(=O)c1cccc(C(=O)[N]CC(C)(C)C)c1 + [H] | 445
- C-H: [CH2]C(C)(C)CNC(=O)c1cccc(C(=O)OC)c1 + [H] | 429
- C-C: COC(=O)c1c[c]ccc1 + CC(C)(C)CN[C]=O | 425
- C-O: C[O] + CC(C)(C)CNC(=O)c1cccc([C]=O)c1 | 423
- C-H: [CH2]OC(=O)c1cccc(C(=O)NCC(C)(C)C)c1 + [H] | 415
- C-N: COC(=O)c1cccc([C]=O)c1 + CC(C)(C)C[NH] | 407
- C-N: COC(=O)c1cccc(C([NH])=O)c1 + [CH2]C(C)(C)C | 405
- C-H: COC(=O)c1cccc(C(=O)N[CH]C(C)(C)C)c1 + [H] | 397
- C-C: COC(=O)c1cccc(C(=O)NC[C](C)C)c1 + [CH3] | 371
- C-O: [CH3] + CC(C)(C)CNC(=O)c1cccc(C([O])=O)c1 | 369
- C-C: [CH2]NC(=O)c1cccc(C(=O)OC)c1 + C[C](C)C | 340

**CC(=O)OC1CCCC(N(C)C)O1**

- C-H: CC(=O)OC1CC[CH]C(N(C)C)O1 + [H] | 417
- C-H: CC(=O)OC1C[CH]CC(N(C)C)O1 + [H] | 416
- C-H: [CH2]C(=O)OC1CCCC(N(C)C)O1 + [H] | 412
- C-O: C[C]=O + CN(C)C1CCCC([O])O1 | 408
- C-H: CC(=O)O[C]1CCCC(N(C)C)O1 + [H] | 408
- C-H: [CH2]N(C)C1CCCC(OC(C)=O)O1 + [H] | 398
- C-H: CC(=O)OC1CCC[C](N(C)C)O1 + [H] | 391
- C-C: [CH3] + CN(C)C1CCCC(O[C]=O)O1 | 386
- C-O: CC([O])=O + CN(C)C1CCC[CH]O1 | 380
- C-N: CC(=O)OC1CCC[CH]O1 + C[N]C | 345
- C-N: C[N]C1CCCC(OC(C)=O)O1 + [CH3] | 335

**CN(C)CC(O)=CC(F)(F)F**

- C-F: CN(C)CC(O)=C[C](F)F + [F] | 495
- C-H: CN(C)CC(O)=[C]C(F)(F)F + [H] | 488
- C-O: CN(C)C[C]=CC(F)(F)F + [OH] | 478
- C-C: [CH]=C(O)CN(C)C + F[C](F)F | 474
- C-C: [CH2]N(C)C + O[C]=CC(F)(F)F | 408
- C-H: [CH2]N(C)CC(O)=CC(F)(F)F + [H] | 399
- O-H: CN(C)CC([O])=CC(F)(F)F + [H] | 383
- C-H: CN(C)[CH]C(O)=CC(F)(F)F + [H] | 364
- C-N: [CH3] + C[N]CC(O)=CC(F)(F)F | 333
- C-N: C[N]C + [CH2]C(O)=CC(F)(F)F | 297

**CC(=O)Nc1ccc(OC(C)=O)cn1**

- C-H: CC(=O)Nc1c[c]c(OC(C)=O)cn1 + [H] | 479
- C-H: CC(=O)Nc1[c]cc(OC(C)=O)cn1 + [H] | 478
- C-N: CC([NH])=O + CC(=O)Oc1cc[c]nc1 | 464
- C-H: CC(=O)Nc1ccc(OC(C)=O)[c]n1 + [H] | 455
- N-H: CC(=O)[N]c1ccc(OC(C)=O)cn1 + [H] | 433
- C-O: CC(=O)Nc1cc[c]cn1 + CC([O])=O | 418
- C-H: [CH2]C(=O)Oc1ccc(NC(C)=O)nc1 + [H] | 412
- C-H: [CH2]C(=O)Nc1ccc(OC(C)=O)cn1 + [H] | 410
- C-C: CC(=O)Nc1ccc(O[C]=O)cn1 + [CH3] | 392
- C-C: [CH3] + CC(=O)Oc1ccc(N[C]=O)nc1 | 371
- C-N: C[C]=O + CC(=O)Oc1ccc([NH])nc1 | 362
- C-O: CC(=O)Nc1ccc([O])cn1 + C[C]=O | 307

**COc1ccc(-c2ccncn2)cc1**

- C-C: COc1cc[c]cc1 + [c]1ccncn1 | 485
- C-H: COc1[c]cc(-c2ccncn2)cc1 + [H] | 471
- C-H: COc1ccc(-c2[c]cncn2)cc1 + [H] | 471
- C-H: COc1c[c]c(-c2ccncn2)cc1 + [H] | 466
- C-H: COc1ccc(-c2ccn[c]n2)cc1 + [H] | 453
- C-H: COc1ccc(-c2c[c]ncn2)cc1 + [H] | 447
- C-O: C[O] + [c]1ccc(-c2ccncn2)cc1 | 430
- C-H: [CH2]Oc1ccc(-c2ccncn2)cc1 + [H] | 410
- C-O: [CH3] + [O]c1ccc(-c2ccncn2)cc1 | 271